# Geometry of C[C@@H](C#N)[C@@H]1CC[C@@H]2CCC[C@]21[Si](C)(C)C, C14H25NSi (computed, gas phase, Å, at the energy minimum)

Rotational constants (GHz): 0.666, 0.397, 0.361

41
C14H25NSi
H -0.91 -2.45 1.36
H 0.38 2.33 -2.63
H -0.87 -2.16 -1.77
C 0.51 1.01 1.65
H 0.47 0.23 2.42
H 0.58 -3.35 1.14
C -2.72 -0.27 1.59
C 2.64 -1.39 -0.09
C -2.40 -0.28 0.09
H 3.08 -0.96 -0.99
H 0.52 -2.02 2.29
H 2.87 -2.46 -0.10
C 2.17 1.85 -0.02
Si 0.77 -1.24 -0.08
C -1.33 0.76 -0.27
C 1.94 1.59 1.49
H -0.18 1.80 1.96
H -1.81 -0.46 2.16
H 0.22 2.59 -0.25
C 0.32 1.44 -2.01
H 0.65 -3.04 -1.71
H -3.45 -1.04 1.84
H 2.03 2.52 2.06
H 3.12 -0.95 0.78
H -1.68 1.71 0.16
N -4.60 0.23 -1.25
C 0.11 0.55 0.23
C -1.14 0.97 -1.81
H -1.34 0.04 -2.35
C 0.17 -2.35 1.31
H 0.56 -1.50 -2.56
H -1.86 1.70 -2.18
H 0.93 0.67 -2.48
H 2.58 2.84 -0.21
C -3.63 -0.00 -0.66
H 2.69 0.91 1.89
H 2.85 1.12 -0.45
C 0.21 -2.04 -1.68
H -3.12 0.69 1.89
C 0.76 1.69 -0.57
H -2.07 -1.27 -0.21